**Enthalpies of isomers (computed, gas phase, 298.15 K)**

C6H11NO3S (±0.2 kcal/mol):

isomer: relative enthalpy (kcal/mol)
CS(=O)(=O)[C@@H]1CC[C@H]1C(N)=O: 0.0
CS(=O)(=O)[C@@H]1CC[C@@H]1C(N)=O: 3.2

C12H23N3O2S (±0.8 kcal/mol):

CO[C@@H]1CN[C@H](NC(=O)NC2CCCCC2)[C@H]1S: 0.0
CN(C)[C@@H]1CCC[C@@H](O[C@H]2C[C@@H]3CNO[C@@H]3S2)N1: 58.7
CN(C)[C@@]12N[C@@H](C(C)(C)C)C[C@]1(/C=N/O)CSO2: 61.7
NC(=O)[C@@H]1CC[C@@H](CCO)N[C@@H]2CNCS[C@H]2C1: 8.8
CN([C@@H]1CCCO1)[C@@H]1NCCC[C@H]1SCC(N)=O: 9.5